(CaO)5 clusters (±0.05 eV), calculated

{"isomer": "A", "shape": "compact", "neighbours per atom": "2.8", "relative energy (eV)": "0.0"}
{"isomer": "B", "shape": "compact", "neighbours per atom": "3.4", "relative energy (eV)": "0.1"}
{"isomer": "C", "shape": "compact", "neighbours per atom": "3.0", "relative energy (eV)": "0.1"}
{"isomer": "D", "shape": "long", "neighbours per atom": "2.6", "relative energy (eV)": "1.7"}
{"isomer": "E", "shape": "long", "neighbours per atom": "2.4", "relative energy (eV)": "2.1"}

Isomer A (Å):
O (-1.39, -2.50, 0.87); O (-3.22, -0.37, 1.88); O (-0.32, -0.30, 2.58); Ca (0.19, 0.73, -1.69); Ca (-2.77, -1.17, -0.06); Ca (0.55, -1.41, 0.86); Ca (-1.66, 1.10, 1.69); O (-1.52, 0.62, -0.46); O (1.47, -0.53, -0.85); Ca (-1.89, -1.76, 2.83)

Neighbours:
Ca: 4 with 3 O, 1 with 2 O
O: 4 with 3 Ca, 1 with 2 Ca

Isomer B (Å):
10
Ca5O5
O      -0.949      0.893      0.189
Ca     -0.006      3.068      0.069
Ca     -0.504      0.888     -2.142
Ca     -0.254     -1.373      0.029
O       0.899      2.343     -1.657
O       0.725     -0.723     -1.685
O       1.242     -0.779      1.343
Ca      0.242      0.807      2.240
O       1.413      2.288      1.371
Ca      1.947      0.735     -0.308

Neighbours:
Ca: 4 with 3 O, 1 with 5 O
O: 4 with 3 Ca, 1 with 5 Ca

Isomer C (Å):
10
Ca5O5
O       1.955     -0.690     -0.937
Ca      0.926     -1.212     -2.598
O      -0.800     -0.400     -1.926
O       1.374      1.222      1.385
Ca      0.076      2.825      0.956
Ca      2.465      1.339     -0.427
O      -1.467      1.513      0.375
Ca     -1.141      1.714     -1.709
O       0.799      2.594     -1.141
Ca     -0.021     -0.206      0.352

Neighbours:
Ca: 3 with 3 O, 1 with 2 O, 1 with 4 O
O: 5 with 3 Ca

---

LiAlH4 clusters (±0.05 eV)

isomer,shape,neighbours per atom,relative energy (eV)
A,compact,2.0,0.0
B,compact,2.3,0.0
C,compact,2.0,0.1
D,flat,1.7,2.0

Isomer A (Å):
H -0.218 0.225 -1.187
Al -0.007 0.370 0.478
Li -0.118 -1.514 -1.091
H -1.340 0.894 1.151
H 1.393 1.035 0.795
H 0.098 -1.305 0.627

Neighbours:
Al: 1 with 4 H
H: 2 with 1 Al and 1 Li, 2 with 1 Al
Li: 1 with 2 H

Isomer B (Å):
atom,x,y,z
H,0.754,1.119,-1.190
Li,1.142,1.476,0.654
H,-0.696,0.950,0.710
Al,-0.044,-0.086,-0.396
H,1.252,-0.437,0.561
H,-0.880,-1.188,-1.131

Neighbours:
Al: 1 with 4 H
H: 3 with 1 Al and 1 Li, 1 with 1 Al
Li: 1 with 3 H

Isomer C (Å):
H -0.559 0.378 0.148
H 0.814 -2.008 0.699
Al 0.061 -1.043 -0.286
H -1.228 -1.654 -1.153
H 0.831 -0.589 -1.694
Li -0.847 -0.314 -2.287

Neighbours:
Al: 1 with 4 H
H: 2 with 1 Al, 2 with 1 Al and 1 Li
Li: 1 with 2 H